**Heats of reaction (computed, isolated molecules, 298.15 K, from a machine-learned potential, ±0.6 kcal/mol)**

| reaction | heat of reaction (kcal/mol) |
| --- | --- |
| CC#CC1C=COC=C1 + hydrogen ([H][H]) → CC#CC1C=COCC1 | -26.8 |
| CC(=O)C1C=COC=C1 + water (O) → CC(O)(O)C1C=COC=C1 | -7.5 |
| CC1C=COC=C1 + chlorine (ClCl) → CC1(Cl)C=COC=C1 + hydrogen chloride (Cl) | -34.1 |
| CCC1C=COC=C1 + water (O) → CCC1C=COC(O)C1 | -13.9 |
| CN(C)C1C=COC=C1 + hydrogen bromide (Br) → CN(C)C1C=COC(Br)C1 | -13.7 |
| COC1C=COC=C1 + water (O) → COC1C=COCC1O | -7.1 |
| COCC1C=COC=C1 + water (O) → COCC1C=COC(O)C1 | -14.2 |
| CS(=O)C1C=COC=C1 + hydrogen ([H][H]) → CS(=O)C1C=COCC1 | -23.9 |
| CSC1C=COC=C1 + hydrogen peroxide (OO) → CS(=O)C1C=COC=C1 + water (O) | -51.6 |
| ClC1C=COC=C1 + chlorine (ClCl) → ClC1(Cl)C=COC=C1 + hydrogen chloride (Cl) | -27.9 |
| ClCC1C=COC=C1 + methane (C) → CC1C=COC=C1 + chloromethane (CCl) | 4.7 |
| FC(F)C1C=COC=C1 + hydrogen bromide (Br) → FC(F)C1C=COCC1Br | -12.3 |